## Computed conformers (gas phase, atoms numbered as in the SMILES, hydrogens last, ±0.4 kJ/mol)

### CC(C)CC(=O)O/N=C\c1ccncc1

conformer,shape,energy above the lowest (kJ/mol)
1,C1-C2-C4-C5 -167°; C2-C4-C5-O6 6°; C4-C5-O7-N8 0°; C5-O7-N8-C9 -178°; N8-C9-C10-C11 -1°,0.0
2,C1-C2-C4-C5 70°; C2-C4-C5-O6 8°; C4-C5-O7-N8 -3°; C5-O7-N8-C9 178°; N8-C9-C10-C11 -177°,0.0
3,C1-C2-C4-C5 171°; C2-C4-C5-O6 -26°; C4-C5-O7-N8 177°; C5-O7-N8-C9 178°; N8-C9-C10-C11 9°,2.2
4,C1-C2-C4-C5 -68°; C2-C4-C5-O6 -20°; C4-C5-O7-N8 176°; C5-O7-N8-C9 -180°; N8-C9-C10-C11 -9°,2.2
5,C1-C2-C4-C5 -170°; C2-C4-C5-O6 25°; C4-C5-O7-N8 -173°; C5-O7-N8-C9 -174°; N8-C9-C10-C11 -178°,2.3

### C/C=N/OC(=O)CCl

conformer,shape,energy above the lowest (kJ/mol)
1,C2-N3-O4-C5 -180°; N3-O4-C5-O6 180°; O4-C5-C7-Cl8 -180°,0.0
2,C2-N3-O4-C5 174°; N3-O4-C5-O6 174°; O4-C5-C7-Cl8 -72°,1.6
3,C2-N3-O4-C5 -174°; N3-O4-C5-O6 0°; O4-C5-C7-Cl8 -55°,1.7
4,C2-N3-O4-C5 -180°; N3-O4-C5-O6 0°; O4-C5-C7-Cl8 179°,1.8

### C/C=N\OC(=O)CF

conformer,shape,energy above the lowest (kJ/mol)
1,C2-N3-O4-C5 -179°; N3-O4-C5-O6 -180°; O4-C5-C7-F8 180°,0.0
2,C2-N3-O4-C5 179°; N3-O4-C5-O6 0°; O4-C5-C7-F8 1°,4.0
3,C2-N3-O4-C5 179°; N3-O4-C5-O6 -1°; O4-C5-C7-F8 -180°,6.6
4,C2-N3-O4-C5 -174°; N3-O4-C5-O6 -168°; O4-C5-C7-F8 58°,10.4

### C/C=N/OC(=O)CN

conformer,shape,energy above the lowest (kJ/mol)
1,C2-N3-O4-C5 180°; N3-O4-C5-O6 180°; O4-C5-C7-N8 180°; C5-C7-N8-H15 -58°,0.0
2,C2-N3-O4-C5 180°; N3-O4-C5-O6 0°; O4-C5-C7-N8 -180°; C5-C7-N8-H15 58°,0.8
3,C2-N3-O4-C5 -178°; N3-O4-C5-O6 -177°; O4-C5-C7-N8 171°; C5-C7-N8-H15 26°,5.6
4,C2-N3-O4-C5 175°; N3-O4-C5-O6 -4°; O4-C5-C7-N8 159°; C5-C7-N8-H15 156°,6.2

### C/C=N\OC(=O)CN

conformer,shape,energy above the lowest (kJ/mol)
1,C2-N3-O4-C5 -178°; N3-O4-C5-O6 1°; O4-C5-C7-N8 -180°; C5-C7-N8-H15 59°,0.0
2,C2-N3-O4-C5 180°; N3-O4-C5-O6 0°; O4-C5-C7-N8 -180°; C5-C7-N8-H15 -57°,0.1
3,C2-N3-O4-C5 -176°; N3-O4-C5-O6 5°; O4-C5-C7-N8 -161°; C5-C7-N8-H15 -36°,5.6

### C/C=N\OC(=O)CN(C)C

conformer,shape,energy above the lowest (kJ/mol)
1,C2-N3-O4-C5 -180°; N3-O4-C5-O6 -180°; O4-C5-C7-N8 180°; C5-C7-N8-C9 66°,0.0
2,C2-N3-O4-C5 -179°; N3-O4-C5-O6 178°; O4-C5-C7-N8 177°; C5-C7-N8-C9 -166°,2.8
3,C2-N3-O4-C5 179°; N3-O4-C5-O6 179°; O4-C5-C7-N8 178°; C5-C7-N8-C9 72°,3.1
4,C2-N3-O4-C5 -178°; N3-O4-C5-O6 0°; O4-C5-C7-N8 -104°; C5-C7-N8-C9 61°,5.7